**Electron affinities of radicals, computed (gas phase, 298.15 K, ±2 kJ/mol)**

| radical | anion | electron affinity (kJ/mol) |
| --- | --- | --- |
| O=C1[C](CO)CCC1c1cccs1 | O=C1[C-](CO)CCC1c1cccs1 | 218 |
| O=C1[C](c2cccs2)CCC1CO | O=C1[C-](c2cccs2)CCC1CO | 222 |
| O=C1[C](CF)CCC1CF | O=C1[C-](CF)CCC1CF | 227 |
| [O]CC1CCC(c2cccs2)C1=O | O=C1C(C[O-])CCC1c1cccs1 | 246 |